Molecules in contact, calculated (gas phase, best geometry found, against the relaxed molecules far apart, ±0.4 kJ/mol)

pair: interaction energy (kJ/mol) | closest contact
- COC(=O)CBr with CC(=O)O: -42.7 | O···H 1.79 Å

19
COC(=O)CBr and CC(=O)O, interaction energy -42.7 kJ/mol
C 1.920 -0.164 -3.148
O 1.375 -1.204 -2.320
C 0.802 -0.782 -1.200
O 0.706 0.388 -0.903
C 0.308 -1.917 -0.354
Br 1.752 -2.427 0.839
H 1.127 0.500 -3.480
H 2.658 0.405 -2.590
H 2.375 -0.674 -3.987
H 0.070 -2.788 -0.952
H -0.517 -1.586 0.268
C -2.094 1.584 2.979
C -1.439 0.875 1.833
O -1.745 -0.230 1.445
O -0.474 1.608 1.279
H -2.849 0.945 3.422
H -1.343 1.853 3.718
H -2.547 2.507 2.621
H -0.086 1.109 0.531